Hydrolysis of the C(=O)-O bond with O by substituent, calculated (isolated molecules, 298.15 K, machine-learned potential, ±0.6 kcal/mol):

| substituent | molecule | product | reaction enthalpy (kcal/mol) |
| --- | --- | --- | --- |
| hydroxy | NC(=O)COC(=O)CO | NC(=O)CO + O=C(O)CO | 1.4 |
| H | CC(=O)OCC(N)=O | CC(=O)O + NC(=O)CO | 1.5 |
| amino | NCC(=O)OCC(N)=O | NC(=O)CO + NCC(=O)O | 1.5 |
| methyl | CCC(=O)OCC(N)=O | CCC(=O)O + NC(=O)CO | 1.6 |
| methoxy | COCC(=O)OCC(N)=O | COCC(=O)O + NC(=O)CO | 1.7 |
| nitrosooxy | NC(=O)COC(=O)CON=O | NC(=O)CO + O=NOCC(=O)O | 1.7 |
| ethyl | CCCC(=O)OCC(N)=O | CCCC(=O)O + NC(=O)CO | 1.7 |
| vinyl | C=CCC(=O)OCC(N)=O | C=CCC(=O)O + NC(=O)CO | 1.7 |
| tert-butyl | CC(C)(C)CC(=O)OCC(N)=O | CC(C)(C)CC(=O)O + NC(=O)CO | 1.7 |
| isopropyl | CC(C)CC(=O)OCC(N)=O | CC(C)CC(=O)O + NC(=O)CO | 1.8 |
| cyclopropyl | NC(=O)COC(=O)CC1CC1 | NC(=O)CO + O=C(O)CC1CC1 | 1.8 |
| hydroxymethyl | NC(=O)COC(=O)CCO | NC(=O)CO + O=C(O)CCO | 1.9 |
| dimethylamino | CN(C)CC(=O)OCC(N)=O | CN(C)CC(=O)O + NC(=O)CO | 1.9 |
| trifluoromethyl | NC(=O)COC(=O)CC(F)(F)F | NC(=O)CO + O=C(O)CC(F)(F)F | 2.2 |
| chloro | NC(=O)COC(=O)CCl | NC(=O)CO + O=C(O)CCl | 2.2 |
| fluoro | NC(=O)COC(=O)CF | NC(=O)CO + O=C(O)CF | 2.2 |
| methylperoxy | COOCC(=O)OCC(N)=O | COOCC(=O)O + NC(=O)CO | 2.3 |
| ethynyl | C#CCC(=O)OCC(N)=O | C#CCC(=O)O + NC(=O)CO | 2.5 |
| cyano | N#CCC(=O)OCC(N)=O | N#CCC(=O)O + NC(=O)CO | 3.0 |
| bromo | NC(=O)COC(=O)CBr | NC(=O)CO + O=C(O)CBr | 3.0 |
| carbamoyl | NC(=O)COC(=O)CC(N)=O | NC(=O)CC(=O)O + NC(=O)CO | 3.2 |
| mercapto | NC(=O)COC(=O)CS | NC(=O)CO + O=C(O)CS | 3.2 |
| nitro | NC(=O)COC(=O)C[N+](=O)[O-] | NC(=O)CO + O=C(O)C[N+](=O)[O-] | 3.3 |
| phenyl | NC(=O)COC(=O)Cc1ccccc1 | NC(=O)CO + O=C(O)Cc1ccccc1 | 3.7 |
| benzyl | NC(=O)COC(=O)CCc1ccccc1 | NC(=O)CO + O=C(O)CCc1ccccc1 | 3.8 |
| aminomethyl | NCCC(=O)OCC(N)=O | NC(=O)CO + NCCC(=O)O | 4.0 |
| methylthio | CSCC(=O)OCC(N)=O | CSCC(=O)O + NC(=O)CO | 4.0 |
| acetamido | CC(=O)NCC(=O)OCC(N)=O | CC(=O)NCC(=O)O + NC(=O)CO | 4.3 |
| formyl | NC(=O)COC(=O)CC=O | NC(=O)CO + O=CCC(=O)O | 4.4 |
| carboxy | NC(=O)COC(=O)CC(=O)O | NC(=O)CO + O=C(O)CC(=O)O | 4.7 |
| acetyl | CC(=O)CC(=O)OCC(N)=O | CC(=O)CC(=O)O + NC(=O)CO | 4.9 |
| methylsulfonyl | CS(=O)(=O)CC(=O)OCC(N)=O | CS(=O)(=O)CC(=O)O + NC(=O)CO | 5.7 |
| dimethoxyphosphoryloxy | COP(=O)(OC)OCC(=O)OCC(N)=O | COP(=O)(OC)OCC(=O)O + NC(=O)CO | 6.0 |
| dimethylphosphoryl | CP(C)(=O)CC(=O)OCC(N)=O | CP(C)(=O)CC(=O)O + NC(=O)CO | 6.2 |